**Calculated electron affinities of radicals (isolated molecules, 298.15 K, ±2 kJ/mol)**

| radical | anion | electron affinity (kJ/mol) |
| --- | --- | --- |
| COC1CCC(N(C)C)CC1[NH] | COC1CCC(N(C)C)CC1[NH-] | 101.4 |
| COC1CCC([NH])CC1S(C)(=O)=O | COC1CCC([NH-])CC1S(C)(=O)=O | 122.1 |
| COC1CCC(N)C[C]1S(C)(=O)=O | COC1CCC(N)C[C-]1S(C)(=O)=O | 211.2 |
| [CH2]S(=O)(=O)C1CC(N)CCC1OC | [CH2-]S(=O)(=O)C1CC(N)CCC1OC | 221.5 |
| COC1CCC([N]C(C)=O)C(C=O)C1 | COC1CCC([N-]C(C)=O)C(C=O)C1 | 300.1 |
| [CH2]C(=O)NC1CCC(OC)CC1C=O | [CH2-]C(=O)NC1CCC(OC)CC1C=O | 176.7 |
| COC1CCC(NC(C)=O)[C](C=O)C1 | COC1CCC(NC(C)=O)[C-](C=O)C1 | 236.5 |
| COC1CCC([N]C(C)=O)CC1S | COC1CCC([N-]C(C)=O)CC1S | 283.2 |
| [CH2]C(=O)NC1CCC(OC)C(S)C1 | [CH2-]C(=O)NC1CCC(OC)C(S)C1 | 166.3 |
| COC1CCC(NC(C)=O)CC1[S] | COC1CCC(NC(C)=O)CC1[S-] | 235.7 |
| COC1CCC([O])C(C)C1 | COC1CCC([O-])C(C)C1 | 203.6 |
| COC1CCC(O)CC1[N]C(C)=O | COC1CCC(O)CC1[N-]C(C)=O | 287.9 |
| [CH2]C(=O)NC1CC(O)CCC1OC | [CH2-]C(=O)NC1CC(O)CCC1OC | 174.6 |
| COC1CC[C](S(C)(=O)=O)C([N+](=O)[O-])C1 | COC1CC[C-](S(C)(=O)=O)C([N+](=O)[O-])C1 | 245.7 |
| [CH2]S(=O)(=O)C1CCC(OC)CC1[N+](=O)[O-] | [CH2-]S(=O)(=O)C1CCC(OC)CC1[N+](=O)[O-] | 264.5 |
| COC1CCC([S])C(NC(C)=O)C1 | COC1CCC([S-])C(NC(C)=O)C1 | 260.6 |
| COC1CCC(S)C([N]C(C)=O)C1 | COC1CCC(S)C([N-]C(C)=O)C1 | 295.5 |
| [CH2]C(=O)NC1CC(OC)CCC1S | [CH2-]C(=O)NC1CC(OC)CCC1S | 178.7 |